**Geometry and vibrations of Nc1ccc([C@H]2C=CCC[C@H]2[C@H]2CO2)cc1, C14H17NO (computed, isolated molecules, Å, at the energy minimum)**

33
Nc1ccc([C@H]2C=CCC[C@H]2[C@H]2CO2)cc1
N -4.115 1.140 2.090
C -2.875 1.080 1.447
C -2.778 1.269 0.067
C -1.552 1.149 -0.572
C -0.387 0.834 0.129
C 0.926 0.660 -0.610
C 2.085 1.209 0.177
C 3.048 0.456 0.714
C 3.086 -1.041 0.613
C 1.753 -1.609 0.144
C 1.209 -0.800 -1.027
C 0.007 -1.471 -1.626
C -0.279 -1.397 -3.056
O 0.290 -2.580 -2.486
C -0.494 0.661 1.509
C -1.716 0.777 2.160
H -4.795 1.713 1.618
H -4.060 1.376 3.067
H -3.665 1.511 -0.504
H -1.500 1.302 -1.644
H 0.841 1.246 -1.531
H 2.109 2.284 0.314
H 3.854 0.942 1.251
H 3.365 -1.466 1.579
H 3.879 -1.333 -0.083
H 1.027 -1.583 0.962
H 1.865 -2.652 -0.155
H 1.979 -0.773 -1.806
H -0.827 -1.647 -0.954
H -1.296 -1.504 -3.411
H 0.393 -0.835 -3.695
H 0.394 0.448 2.088
H -1.770 0.633 3.232

Vibrational wavenumbers, cm⁻¹: 41, 56, 67, 86, 134, 160, 190, 211, 259, 272, 304, 343, 378, 398, 421, 437, 455, 494, 520, 545, 617, 642, 653, 691, 739, 750, 790, 832, 837, 845, 852, 870, 882, 920, 954, 959, 970, 979, 994, 1004, 1034, 1058, 1075, 1094, 1097, 1121, 1144, 1149, 1163, 1169, 1188, 1200, 1215, 1237, 1253, 1280, 1288, 1302, 1305, 1329, 1339, 1353, 1368, 1377, 1392, 1425, 1463, 1471, 1484, 1502, 1533, 1555, 1631, 1656, 1674, 1700, 3011, 3016, 3022, 3037, 3064, 3090, 3104, 3134, 3147, 3160, 3168, 3169, 3178, 3189, 3198, 3564, 3666
Zero-point energy: 7.693 eV
Entropy at 298.15 K (vibrations below 60 cm^-1 counted as 60): 495.9 J/(mol K)
Rotational constants (GHz): 0.777, 0.385, 0.299